Proton affinities, calculated (gas phase, 298.15 K, ±0.5 kcal/mol)

COC1CNC1=O:

ion formed: atom, proton affinity (kcal/mol)
COC1CNC1=[OH+]: O, 205.7
C[OH+]C1CNC1=O: O, 185.7

CCNC:

CC[NH2+]C: N, 225.0

COC(=O)COC(=O)NCCc1ccccc1:

COC(=O)COC(=[OH+])NCCc1ccccc1: O, 217.8
COC(=O)C[OH+]C(=O)NCCc1ccccc1: O, 192.1

OCC1CN(S)CCO1:

OCC1C[NH+](S)CCO1: N, 218.0
OCC1CN(S)CC[OH+]1: O, 199.1
OCC1CN([SH2+])CCO1: S, 190.0